## Computed conformers (gas phase, atoms numbered as in the SMILES, hydrogens last, from a machine-learned potential, ±0.1 kcal/mol)

### CCc1cc(C2CC2)on1

| conformer | shape | ΔE (kcal/mol) |
| --- | --- | --- |
| 1 | C1-C2-C3-C4 63°; C4-C5-C6-C7 147° | 0.00 |
| 2 | C1-C2-C3-C4 63°; C4-C5-C6-C7 7° | 0.97 |
| 3 | C1-C2-C3-C4 61°; C4-C5-C6-C7 47° | 1.03 |

### CCc1cc(C=O)on1

| conformer | shape | ΔE (kcal/mol) |
| --- | --- | --- |
| 1 | C1-C2-C3-C4 64°; C4-C5-C6-O7 0° | 0.00 |
| 2 | C1-C2-C3-C4 64°; C4-C5-C6-O7 -180° | 1.47 |

### CCc1cc(CN)on1

| conformer | shape | ΔE (kcal/mol) |
| --- | --- | --- |
| 1 | C1-C2-C3-C4 63°; C4-C5-C6-N7 -112°; C5-C6-N7-H18 56° | 0.00 |
| 2 | C1-C2-C3-C4 66°; C4-C5-C6-N7 116°; C5-C6-N7-H18 -56° | 0.00 |
| 3 | C1-C2-C3-C4 64°; C4-C5-C6-N7 -1°; C5-C6-N7-H18 -59° | 0.41 |
| 4 | C1-C2-C3-C4 63°; C4-C5-C6-N7 15°; C5-C6-N7-H18 -172° | 0.45 |